**Calculated effects of one substituent (isolated molecules, 298.15 K, ±0.5 kcal/mol)**

Bond dissociation enthalpy

| substituent | molecule | product | bond dissociation enthalpy (kcal/mol) |
| --- | --- | --- | --- |
| acetyl | CC(=O)COC(=O)C(O)C(F)(F)F | CC(=O)COC(=O)C([O])C(F)(F)F + [H] | 112.2 |
| carboxy | O=C(O)COC(=O)C(O)C(F)(F)F | [O]C(C(=O)OCC(=O)O)C(F)(F)F + [H] | 112.3 |
| fluoro | O=C(OCF)C(O)C(F)(F)F | [O]C(C(=O)OCF)C(F)(F)F + [H] | 112.4 |
| methyl | CCOC(=O)C(O)C(F)(F)F | CCOC(=O)C([O])C(F)(F)F + [H] | 112.5 |
| H | COC(=O)C(O)C(F)(F)F | COC(=O)C([O])C(F)(F)F + [H] | 112.5 |
| methylsulfonyl | CS(=O)(=O)COC(=O)C(O)C(F)(F)F | CS(=O)(=O)COC(=O)C([O])C(F)(F)F + [H] | 112.5 |
| trifluoromethyl | O=C(OCC(F)(F)F)C(O)C(F)(F)F | [O]C(C(=O)OCC(F)(F)F)C(F)(F)F + [H] | 112.6 |
| tert-butyl | CC(C)(C)COC(=O)C(O)C(F)(F)F | CC(C)(C)COC(=O)C([O])C(F)(F)F + [H] | 112.6 |
| aminomethyl | NCCOC(=O)C(O)C(F)(F)F | NCCOC(=O)C([O])C(F)(F)F + [H] | 113.0 |
| methoxy | COCOC(=O)C(O)C(F)(F)F | COCOC(=O)C([O])C(F)(F)F + [H] | 113.0 |
| benzyl | O=C(OCCc1ccccc1)C(O)C(F)(F)F | [O]C(C(=O)OCCc1ccccc1)C(F)(F)F + [H] | 113.0 |
| phenyl | O=C(OCc1ccccc1)C(O)C(F)(F)F | [O]C(C(=O)OCc1ccccc1)C(F)(F)F + [H] | 113.1 |
| ethyl | CCCOC(=O)C(O)C(F)(F)F | CCCOC(=O)C([O])C(F)(F)F + [H] | 113.2 |
| mercapto | O=C(OCS)C(O)C(F)(F)F | [O]C(C(=O)OCS)C(F)(F)F + [H] | 113.2 |
| nitro | O=C(OC[N+](=O)[O-])C(O)C(F)(F)F | [O]C(C(=O)OC[N+](=O)[O-])C(F)(F)F + [H] | 113.4 |
| methylthio | CSCOC(=O)C(O)C(F)(F)F | CSCOC(=O)C([O])C(F)(F)F + [H] | 113.4 |
| hydroxymethyl | O=C(OCCO)C(O)C(F)(F)F | [O]C(C(=O)OCCO)C(F)(F)F + [H] | 113.4 |
| methoxycarbonyl | COC(=O)COC(=O)C(O)C(F)(F)F | COC(=O)COC(=O)C([O])C(F)(F)F + [H] | 113.6 |
| chloro | O=C(OCCl)C(O)C(F)(F)F | [O]C(C(=O)OCCl)C(F)(F)F + [H] | 113.7 |
| bromo | O=C(OCBr)C(O)C(F)(F)F | [O]C(C(=O)OCBr)C(F)(F)F + [H] | 113.7 |

Proton affinity

| substituent | molecule | product | proton affinity (kcal/mol) |
| --- | --- | --- | --- |
| methylsulfonyl | Cc1nc(S(C)(=O)=O)cs1 | Cc1[nH+]c(S(C)(=O)=O)cs1 | 212.9 |
| acetoxy | CC(=O)Oc1csc(C)n1 | CC(=O)Oc1csc(C)[nH+]1 | 221.9 |
| methoxycarbonyl | COC(=O)c1csc(C)n1 | COC(=O)c1csc(C)[nH+]1 | 222.2 |
| methylthio | CSc1csc(C)n1 | CSc1csc(C)[nH+]1 | 222.6 |
| ethyl | CCc1csc(C)n1 | CCc1csc(C)[nH+]1 | 224.6 |
| hydroxymethyl | Cc1nc(CO)cs1 | Cc1[nH+]c(CO)cs1 | 224.9 |
| cyclopropyl | Cc1nc(C2CC2)cs1 | Cc1[nH+]c(C2CC2)cs1 | 226.1 |
| benzyl | Cc1nc(Cc2ccccc2)cs1 | Cc1[nH+]c(Cc2ccccc2)cs1 | 227.5 |
| tert-butyl | Cc1nc(C(C)(C)C)cs1 | Cc1[nH+]c(C(C)(C)C)cs1 | 228.3 |
| aminomethyl | Cc1nc(CN)cs1 | Cc1[nH+]c(CN)cs1 | 228.9 |